# Computed electron affinities of radicals (isolated molecules, 298.15 K, machine-learned potential, ±0.02 eV)

radical	anion	electron affinity (eV)
[CH2]C(=O)c1cc(O)on1	[CH2-]C(=O)c1cc(O)on1	2.197
CC(=O)c1cc([O])on1	CC(=O)c1cc([O-])on1	3.070
[CH2]C(=O)c1cc(S)on1	[CH2-]C(=O)c1cc(S)on1	2.316
CC(=O)c1cc([S])on1	CC(=O)c1cc([S-])on1	3.120
[CH2]C(=O)c1ccon1	[CH2-]C(=O)c1ccon1	2.207